**Torsional profiles of O=C(O)[C@@H]1CN1, calculated (gas phase, the rest relaxed at each angle, atoms numbered as in the SMILES, hydrogens last, ±0.1 kcal/mol)**

O1-C2-C4-C5 angle (degrees): torsional energy (kcal/mol)
0: 2.8
30: 0.4
60: 0.4
90: 3.2
120: 6.7
150: 6.7
180: 3.8
210: 1.9
240: 2.0
270: 4.6
300: 6.9
330: 5.8